Enthalpies of isomers of C6H7NO4 (computed, gas phase, 298.15 K, ±0.5 kcal/mol):

isomer: relative enthalpy (kcal/mol)
COC(=O)Cc1cc(O)on1: 0.0
CC(=O)Oc1cc(CO)no1: 5.7